## Enthalpies of isomers of C8H12O3, calculated (gas phase, 298.15 K, machine-learned potential, ±0.9 kJ/mol)

isomer: enthalpy above the lowest of these (kJ/mol)
COCCC(=O)/C=C\C(C)=O: 12
COCCC(=O)/C=C/C(C)=O: 0